Conformers of N[C@](O)(C[C@H]1CO1)c1ccc(C(F)(F)F)cc1, calculated (isolated molecules, atoms numbered as in the SMILES, hydrogens last, ±0.4 kJ/mol)

| conformer | shape | ΔE (kJ/mol) |
| --- | --- | --- |
| 1 | H18-N1-C2-O3 54°; N1-C2-O3-H20 -150°; N1-C2-C4-C5 -175°; C2-C4-C5-C6 -132°; N1-C2-C8-C9 -134°; hydrogen bond O3-H···O7 1.95 Å | 0.00 |
| 2 | H18-N1-C2-O3 -51°; N1-C2-O3-H20 -47°; N1-C2-C4-C5 76°; C2-C4-C5-C6 -132°; N1-C2-C8-C9 -142°; hydrogen bond N1-H···O7 2.17 Å | 7.81 |
| 3 | H18-N1-C2-O3 98°; N1-C2-O3-H20 23°; N1-C2-C4-C5 57°; C2-C4-C5-C6 -145°; N1-C2-C8-C9 56°; hydrogen bond N1-H···O7 2.14 Å | 8.91 |
| 4 | H18-N1-C2-O3 -68°; N1-C2-O3-H20 60°; N1-C2-C4-C5 178°; C2-C4-C5-C6 94°; N1-C2-C8-C9 -146° | 9.21 |
| 5 | H18-N1-C2-O3 67°; N1-C2-O3-H20 -62°; N1-C2-C4-C5 -178°; C2-C4-C5-C6 96°; N1-C2-C8-C9 -140° | 11.91 |